Relaxed molecules: computed positions (bohr); atoms in the order of the SMILES, hydrogens last

N[C@@H]1CC[C@H](Cc2ccccc2)C1=O:

atom	x (bohr)	y (bohr)	z (bohr)
N1	3.176	-4.679	0.636
C2	2.936	-2.458	2.211
C3	0.266	-1.777	3.058
C4	0.477	1.039	3.739
C5	2.284	2.173	1.764
C6	1.007	3.592	-0.432
C7	-1.067	2.108	-1.694
C8	-0.507	0.311	-3.546
C9	-2.410	-1.156	-4.607
C10	-4.904	-0.843	-3.843
C11	-5.489	0.967	-2.031
C12	-3.580	2.432	-0.972
C13	3.750	-0.106	0.784
O14	5.273	-0.087	-0.915
H15	3.395	-6.259	1.682
H16	4.722	-4.488	-0.477
H17	4.159	-2.494	3.900
H18	-1.015	-2.053	1.466
H19	-0.393	-2.929	4.631
H20	-1.356	1.971	3.748
H21	1.287	1.243	5.623
H22	3.643	3.466	2.623
H23	2.469	4.072	-1.804
H24	0.237	5.356	0.305
H25	1.432	0.050	-4.139
H26	-1.941	-2.547	-6.026
H27	-6.382	-1.989	-4.664
H28	-7.427	1.240	-1.444
H29	-4.050	3.847	0.430

Bonds of each atom but hydrogen, with their lengths:
N1: C2 2.733, H15 1.907, H16 1.915
C2: N1 2.733, C3 2.883, C13 2.869, H17 2.086
C3: C2 2.883, C4 2.905, H18 2.062, H19 2.058
C4: C3 2.905, C5 2.907, H20 2.056, H21 2.061
C5: C4 2.907, C6 2.910, C13 2.882, H22 2.063
C6: C5 2.910, C7 2.845, H23 2.062, H24 2.061
C7: C6 2.845, C8 2.641, C12 2.635
C8: C7 2.641, C9 2.627, H25 2.044
C9: C8 2.627, C10 2.627, H26 2.042
C10: C9 2.627, C11 2.627, H27 2.043
C11: C10 2.627, C12 2.629, H28 2.043
C12: C7 2.635, C11 2.629, H29 2.047
C13: C2 2.869, C5 2.882, O14 2.282
O14: C13 2.282

Angles: N1–C2–C3 116°, N1–C2–C13 111°, C3–C2–C13 102°, C2–C3–C4 103°, C3–C4–C5 105°, C4–C5–C6 115°, C4–C5–C13 104°, C6–C5–C13 111°, C5–C6–C7 114°, C6–C7–C8 121°, C6–C7–C12 121°, C8–C7–C12 119°, C7–C8–C9 121°, C8–C9–C10 120°, C9–C10–C11 120°, C10–C11–C12 120°, C7–C12–C11 121°, C2–C13–C5 110°, C2–C13–O14 125°, C5–C13–O14 126°

C5 [C@H]: H22, C6, C13 anticlockwise seen from C4

C#Cc1cc(C#N)[nH]n1:

atom	x (bohr)	y (bohr)	z (bohr)
C1	-4.034	-3.034	3.944
C2	-2.480	-1.889	2.734
C3	-0.687	-0.556	1.240
C4	-0.621	-0.363	-1.417
C5	1.460	1.124	-1.898
C6	2.522	1.999	-4.202
N7	3.410	2.732	-6.063
N8	2.483	1.713	0.380
N9	1.218	0.717	2.312
H10	-5.390	-4.037	5.031
H11	-1.896	-1.179	-2.769
H12	4.020	2.776	0.710

Bonds of each atom but hydrogen, with their lengths:
C1: C2 2.278, H10 2.007
C2: C1 2.278, C3 2.688
C3: C2 2.688, C4 2.665, N9 2.530
C4: C3 2.665, C5 2.603, H11 2.030
C5: C4 2.603, C6 2.684, N8 2.566
C6: C5 2.684, N7 2.188
N7: C6 2.188
N8: C5 2.566, N9 2.515, H12 1.898
N9: C3 2.530, N8 2.515

Angles: C1–C2–C3 178°, C2–C3–C4 127°, C2–C3–N9 121°, C4–C3–N9 112°, C3–C4–C5 104°, C4–C5–C6 131°, C4–C5–N8 107°, C6–C5–N8 122°, C5–C6–N7 179°, C5–N8–N9 113°, C3–N9–N8 105°

N#CCC(=O)CCC(=O)c1ccc([N+](=O)[O-])cc1:

atom	x (bohr)	y (bohr)	z (bohr)
N1	-3.818	-10.600	-2.780
C2	-2.141	-9.246	-3.129
C3	-0.087	-7.456	-3.566
C4	-1.012	-4.730	-3.722
O5	-0.149	-3.317	-5.288
C6	-2.983	-3.898	-1.829
C7	-2.582	-1.161	-1.085
C8	-0.073	-0.847	0.251
O9	1.316	-2.649	0.563
C10	0.670	1.712	1.182
C11	-0.848	3.833	0.788
C12	-0.100	6.185	1.684
C13	2.172	6.358	2.968
N14	2.973	8.841	3.930
O15	1.595	10.642	3.502
O16	4.962	8.941	5.094
C17	3.724	4.285	3.388
C18	2.954	1.955	2.480
H19	0.924	-7.921	-5.292
H20	1.224	-7.546	-1.978
H21	-2.937	-5.130	-0.182
H22	-4.832	-4.143	-2.716
H23	-4.095	-0.502	0.151
H24	-2.589	0.047	-2.757
H25	-2.614	3.674	-0.220
H26	-1.234	7.854	1.405
H27	5.476	4.524	4.400
H28	4.104	0.292	2.759

Bonds of each atom but hydrogen, with their lengths:
N1: C2 2.183
C2: N1 2.183, C3 2.759
C3: C2 2.759, C4 2.883, H19 2.054, H20 2.061
C4: C3 2.883, O5 2.279, C6 2.857
O5: C4 2.279
C6: C4 2.857, C7 2.865, H21 2.057, H22 2.065
C7: C6 2.865, C8 2.860, H23 2.062, H24 2.063
C8: C7 2.860, O9 2.296, C10 2.823
O9: C8 2.296
C10: C8 2.823, C11 2.638, C18 2.638
C11: C10 2.638, C12 2.626, H25 2.040
C12: C11 2.626, C13 2.615, H26 2.037
C13: C12 2.615, N14 2.781, C17 2.623
N14: C13 2.781, O15 2.308, O16 2.307
O15: N14 2.308
O16: N14 2.307
C17: C13 2.623, C18 2.617, H27 2.037
C18: C10 2.638, C17 2.617, H28 2.041

Angles: N1–C2–C3 178°, C2–C3–C4 113°, C3–C4–O5 120°, C3–C4–C6 117°, O5–C4–C6 122°, C4–C6–C7 111°, C6–C7–C8 110°, C7–C8–O9 121°, C7–C8–C10 119°, O9–C8–C10 120°, C8–C10–C11 122°, C8–C10–C18 118°, C11–C10–C18 120°, C10–C11–C12 120°, C11–C12–C13 118°, C12–C13–N14 119°, C12–C13–C17 123°, N14–C13–C17 119°, C13–N14–O15 117°, C13–N14–O16 117°, O15–N14–O16 125°, C13–C17–C18 118°, C10–C18–C17 120°

CC(=O)OC/C(=N\O)Oc1ccccc1:

atom	x (bohr)	y (bohr)	z (bohr)
C1	2.698	-3.062	5.927
C2	3.401	-1.487	3.688
O3	4.069	-2.267	1.658
O4	3.151	1.000	4.206
C5	3.601	2.619	2.110
C6	1.600	2.354	0.110
N7	1.741	3.258	-2.113
O8	4.072	4.536	-2.399
O9	-0.481	1.090	0.867
C10	-2.105	0.226	-1.020
C11	-1.406	-1.864	-2.438
C12	-3.102	-2.804	-4.208
C13	-5.453	-1.668	-4.531
C14	-6.113	0.419	-3.080
C15	-4.429	1.385	-1.306
H16	3.266	-5.003	5.599
H17	0.658	-2.968	6.171
H18	3.575	-2.321	7.630
H19	3.598	4.529	2.865
H20	5.426	2.232	1.253
H21	3.992	5.055	-4.134
H22	0.427	-2.713	-2.139
H23	-2.590	-4.434	-5.326
H24	-6.767	-2.414	-5.905
H25	-7.939	1.301	-3.326
H26	-4.895	3.006	-0.159

Bonds of each atom but hydrogen, with their lengths:
C1: C2 2.826, H16 2.049, H17 2.057, H18 2.054
C2: C1 2.826, O3 2.275, O4 2.553
O3: C2 2.275
O4: C2 2.553, C5 2.686
C5: O4 2.686, C6 2.842, H19 2.054, H20 2.053
C6: C5 2.842, N7 2.404, O9 2.550
N7: C6 2.404, O8 2.674
O8: N7 2.674, H21 1.813
O9: C6 2.550, C10 2.635
C10: O9 2.635, C11 2.621, C15 2.613
C11: C10 2.621, C12 2.625, H22 2.042
C12: C11 2.625, C13 2.631, H23 2.042
C13: C12 2.631, C14 2.626, H24 2.042
C14: C13 2.626, C15 2.630, H25 2.043
C15: C10 2.613, C14 2.630, H26 2.040

Angles: C1–C2–O3 126°, C1–C2–O4 111°, O3–C2–O4 123°, C2–O4–C5 114°, O4–C5–C6 112°, C5–C6–N7 125°, C5–C6–O9 114°, N7–C6–O9 121°, C6–N7–O8 109°, C6–O9–C10 117°, O9–C10–C11 119°, O9–C10–C15 119°, C11–C10–C15 122°, C10–C11–C12 119°, C11–C12–C13 120°, C12–C13–C14 120°, C13–C14–C15 120°, C10–C15–C14 119°

C6=N7 E: O9 and O8 on opposite sides

COC(=O)/C=N\OC(=O)CC(C)=O:

atom	x (bohr)	y (bohr)	z (bohr)
C1	0.243	-2.298	4.634
O2	1.286	-2.581	2.136
C3	0.308	-4.477	0.811
O4	-1.201	-5.994	1.573
C5	1.345	-4.580	-1.830
N6	0.948	-2.944	-3.550
O7	-0.570	-1.000	-2.528
C8	-0.630	1.144	-3.972
O9	0.438	1.436	-5.930
C10	-2.213	3.047	-2.551
C11	-1.252	3.349	0.151
C12	1.432	4.241	0.434
O13	-2.595	2.883	1.938
H14	0.446	-4.047	5.685
H15	-1.739	-1.780	4.495
H16	1.319	-0.786	5.500
H17	2.404	-6.231	-2.402
H18	-4.165	2.407	-2.472
H19	-2.092	4.829	-3.568
H20	2.711	2.932	-0.513
H21	1.657	6.080	-0.468
H22	1.916	4.369	2.421

Bonds of each atom but hydrogen, with their lengths:
C1: O2 2.722, H14 2.051, H15 2.053, H16 2.048
O2: C1 2.722, C3 2.511
C3: O2 2.511, O4 2.271, C5 2.839
O4: C3 2.271
C5: C3 2.839, N6 2.407, H17 2.043
N6: C5 2.407, O7 2.670
O7: N6 2.670, C8 2.586
C8: O7 2.586, O9 2.249, C10 2.854
O9: C8 2.249
C10: C8 2.854, C11 2.884, H18 2.056, H19 2.055
C11: C10 2.884, C12 2.842, O13 2.283
C12: C11 2.842, H20 2.061, H21 2.061, H22 2.049
O13: C11 2.283

Angles: C1–O2–C3 114°, O2–C3–O4 126°, O2–C3–C5 112°, O4–C3–C5 122°, C3–C5–N6 125°, C5–N6–O7 108°, N6–O7–C8 114°, O7–C8–O9 126°, O7–C8–C10 107°, O9–C8–C10 128°, C8–C10–C11 111°, C10–C11–C12 116°, C10–C11–O13 121°, C12–C11–O13 123°

C5=N6 Z: C3 and O7 on the same side

COC(=O)/C=C/c1ccc(F)cc1:

atom	x (bohr)	y (bohr)	z (bohr)
C1	3.387	-8.441	0.525
O2	3.266	-5.752	0.749
C3	1.073	-4.735	-0.038
O4	-0.657	-5.969	-0.864
C5	1.109	-1.963	0.255
C6	-0.909	-0.605	-0.443
C7	-1.198	2.135	-0.269
C8	-3.367	3.248	-1.283
C9	-3.747	5.844	-1.186
C10	-1.918	7.316	-0.047
F11	-2.257	9.826	0.069
C12	0.259	6.293	0.988
C13	0.605	3.700	0.873
H14	5.227	-8.975	1.249
H15	1.889	-9.319	1.623
H16	3.191	-9.004	-1.442
H17	2.807	-1.139	1.032
H18	-2.493	-1.645	-1.223
H19	-4.777	2.058	-2.164
H20	-5.416	6.716	-1.967
H21	1.632	7.519	1.869
H22	2.292	2.892	1.691

Bonds of each atom but hydrogen, with their lengths:
C1: O2 2.701, H14 2.048, H15 2.054, H16 2.055
O2: C1 2.701, C3 2.542
C3: O2 2.542, O4 2.280, C5 2.788
O4: C3 2.280
C5: C3 2.788, C6 2.531, H17 2.041
C6: C5 2.531, C7 2.761, H18 2.049
C7: C6 2.761, C8 2.640, C13 2.647
C8: C7 2.640, C9 2.625, H19 2.045
C9: C8 2.625, C10 2.609, H20 2.039
C10: C9 2.609, F11 2.535, C12 2.619
F11: C10 2.535
C12: C10 2.619, C13 2.619, H21 2.041
C13: C7 2.647, C12 2.619, H22 2.042

Angles: C1–O2–C3 114°, O2–C3–O4 123°, O2–C3–C5 111°, O4–C3–C5 126°, C3–C5–C6 120°, C5–C6–C7 127°, C6–C7–C8 119°, C6–C7–C13 123°, C8–C7–C13 118°, C7–C8–C9 121°, C8–C9–C10 118°, C9–C10–F11 119°, C9–C10–C12 122°, F11–C10–C12 119°, C10–C12–C13 119°, C7–C13–C12 121°

C5=C6 E: C3 and C7 on opposite sides